Calculated binding of pairs of molecules (gas phase, best geometry found, against the relaxed molecules far apart, ±0.1 kcal/mol):

pair: binding energy (kcal/mol)
- acetaldehyde (CC=O) with 2-hydroxypyridine (Oc1ccccn1): 3.6
- C1O[C@@H]1[C@@H]1CS1 with pyridine (c1ccncc1): 5.1
- C=C/C=N/CO with ammonia (N): 5.6
- CC(=O)[C@@H]1C=N1 with formaldehyde (C=O): 6.0
- CO/C=C/CS with c1cnc[nH]1: 6.0
- O=C[C@@H](Cl)CO with hydrogen fluoride (F): 7.1
- N#CC[C@@H](O)S with ethylene oxide (C1CO1): 7.8
- C=CNC(N)=O with ammonia (N): 8.6